Conformers (calculated, gas phase, atoms numbered as in the SMILES, hydrogens last, from a machine-learned potential, ±0.004 eV)

O=C(/C=C\[N+](=O)[O-])OCBr

conformer: shape | energy above the lowest (eV)
- 1: O1-C2-C3-C4 99°; C3-C4-N5-O6 176°; O1-C2-O8-C9 -3°; C2-O8-C9-Br10 85° | 0.000
- 2: O1-C2-C3-C4 -102°; C3-C4-N5-O6 -173°; O1-C2-O8-C9 6°; C2-O8-C9-Br10 -175° | 0.086
- 3: O1-C2-C3-C4 104°; C3-C4-N5-O6 -8°; O1-C2-O8-C9 -5°; C2-O8-C9-Br10 151° | 0.087

O=C(/C=C/[N+](=O)[O-])OC[SiH3]

- 1: O1-C2-C3-C4 0°; C3-C4-N5-O6 0°; O1-C2-O8-C9 0°; C2-O8-C9-Si10 180° | 0.000
- 2: O1-C2-C3-C4 0°; C3-C4-N5-O6 -180°; O1-C2-O8-C9 0°; C2-O8-C9-Si10 -86° | 0.009
- 3: O1-C2-C3-C4 180°; C3-C4-N5-O6 -180°; O1-C2-O8-C9 0°; C2-O8-C9-Si10 -180° | 0.021
- 4: O1-C2-C3-C4 -174°; C3-C4-N5-O6 -178°; O1-C2-O8-C9 1°; C2-O8-C9-Si10 -174° | 0.023

O=C(/C=C\[N+](=O)[O-])OC[SiH3]

- 1: O1-C2-C3-C4 104°; C3-C4-N5-O6 -7°; O1-C2-O8-C9 -6°; C2-O8-C9-Si10 -83° | 0.000
- 2: O1-C2-C3-C4 103°; C3-C4-N5-O6 172°; O1-C2-O8-C9 -7°; C2-O8-C9-Si10 179° | 0.011
- 3: O1-C2-C3-C4 102°; C3-C4-N5-O6 172°; O1-C2-O8-C9 -5°; C2-O8-C9-Si10 88° | 0.033

O=C(/C=C\[N+](=O)[O-])OCc1ccc([N+](=O)[O-])cc1

- 1: O1-C2-C3-C4 104°; C3-C4-N5-O6 170°; O1-C2-O8-C9 -8°; C2-O8-C9-C10 -81°; O8-C9-C10-C11 -78° | 0.000
- 2: O1-C2-C3-C4 113°; C3-C4-N5-O6 162°; O1-C2-O8-C9 -8°; C2-O8-C9-C10 -163°; O8-C9-C10-C11 59° | 0.014
- 3: O1-C2-C3-C4 -100°; C3-C4-N5-O6 -175°; O1-C2-O8-C9 5°; C2-O8-C9-C10 -86°; O8-C9-C10-C11 97° | 0.019